Conformers, calculated (isolated molecules, atoms numbered as in the SMILES, hydrogens last, ±0.1 kcal/mol)

**CC(=O)/N=C\C=C\S**

conformer: shape, energy above the lowest (kcal/mol)
1: C1-C2-N4-C5 -119°; N4-C5-C6-C7 177°; C6-C7-S8-H15 -1°, 0.00
2: C1-C2-N4-C5 116°; N4-C5-C6-C7 -177°; C6-C7-S8-H15 -179°, 0.50
3: C1-C2-N4-C5 95°; N4-C5-C6-C7 29°; C6-C7-S8-H15 -174°, 2.71
4: C1-C2-N4-C5 -94°; N4-C5-C6-C7 -30°; C6-C7-S8-H15 -3°, 2.79

**OCc1cccc2cc(-c3ccccc3)[nH]c12**

1: H18-O1-C2-C3 -59°; O1-C2-C3-C4 136°; C8-C9-C10-C11 23°, 0.00
2: H18-O1-C2-C3 180°; O1-C2-C3-C4 -145°; C8-C9-C10-C11 -20°; hydrogen bond N16-H···O1 2.22 Å, 1.44

**C=C[C@@H]1CC(=O)N(OC(C)=O)C1**

1: C1-C2-C3-C4 -123°; C5-N7-O8-C9 107°; N7-O8-C9-C10 -175°, 0.00
2: C1-C2-C3-C4 -121°; C5-N7-O8-C9 -101°; N7-O8-C9-C10 175°, 0.43
3: C1-C2-C3-C4 101°; C5-N7-O8-C9 -130°; N7-O8-C9-C10 176°, 0.57
4: C1-C2-C3-C4 -8°; C5-N7-O8-C9 127°; N7-O8-C9-C10 -174°, 0.60
5: C1-C2-C3-C4 125°; C5-N7-O8-C9 109°; N7-O8-C9-C10 -175°, 0.92